Bond strengths (computed, isolated molecules, 298.15 K, from a machine-learned potential, ±0.5 kcal/mol)

**CC1CCC1C(N)=O**

{"bond": "C-C", "radicals_formed": "CC1[CH]CC1 + N[C]=O", "bond_dissociation_enthalpy_kcal_per_mol": 89.1}
{"bond": "C-C", "radicals_formed": "[CH3] (methyl radical) + NC(=O)C1[CH]CC1", "bond_dissociation_enthalpy_kcal_per_mol": 91.5}
{"bond": "C-H", "radicals_formed": "CC1CC[C]1C(N)=O + [H] (hydrogen atom)", "bond_dissociation_enthalpy_kcal_per_mol": 94.1}
{"bond": "C-N", "radicals_formed": "CC1CCC1[C]=O + [NH2] (amino radical)", "bond_dissociation_enthalpy_kcal_per_mol": 98.4}
{"bond": "C-H", "radicals_formed": "C[C]1CCC1C(N)=O + [H] (hydrogen atom)", "bond_dissociation_enthalpy_kcal_per_mol": 98.4}
{"bond": "C-H", "radicals_formed": "[CH2]C1CCC1C(N)=O + [H] (hydrogen atom)", "bond_dissociation_enthalpy_kcal_per_mol": 100.3}
{"bond": "C-H", "radicals_formed": "CC1C[CH]C1C(N)=O + [H] (hydrogen atom)", "bond_dissociation_enthalpy_kcal_per_mol": 100.8}
{"bond": "C-H", "radicals_formed": "CC1[CH]CC1C(N)=O + [H] (hydrogen atom)", "bond_dissociation_enthalpy_kcal_per_mol": 101.0}
{"bond": "N-H", "radicals_formed": "CC1CCC1C([NH])=O + [H] (hydrogen atom)", "bond_dissociation_enthalpy_kcal_per_mol": 112.2}

**CC1CCC1CC(=O)O**

{"bond": "C-C", "radicals_formed": "CC1[CH]CC1 + [CH2]C(=O)O", "bond_dissociation_enthalpy_kcal_per_mol": 87.9}
{"bond": "C-C", "radicals_formed": "[CH3] (methyl radical) + O=C(O)CC1[CH]CC1", "bond_dissociation_enthalpy_kcal_per_mol": 91.2}
{"bond": "C-C", "radicals_formed": "[CH2]C1CCC1C + O=[C]O", "bond_dissociation_enthalpy_kcal_per_mol": 92.1}
{"bond": "C-H", "radicals_formed": "CC1CCC1[CH]C(=O)O + [H] (hydrogen atom)", "bond_dissociation_enthalpy_kcal_per_mol": 92.8}
{"bond": "C-H", "radicals_formed": "C[C]1CCC1CC(=O)O + [H] (hydrogen atom)", "bond_dissociation_enthalpy_kcal_per_mol": 98.4}
{"bond": "C-H", "radicals_formed": "CC1CC[C]1CC(=O)O + [H] (hydrogen atom)", "bond_dissociation_enthalpy_kcal_per_mol": 99.3}
{"bond": "C-H", "radicals_formed": "CC1[CH]CC1CC(=O)O + [H] (hydrogen atom)", "bond_dissociation_enthalpy_kcal_per_mol": 100.4}
{"bond": "C-H", "radicals_formed": "[CH2]C1CCC1CC(=O)O + [H] (hydrogen atom)", "bond_dissociation_enthalpy_kcal_per_mol": 100.4}
{"bond": "C-H", "radicals_formed": "CC1C[CH]C1CC(=O)O + [H] (hydrogen atom)", "bond_dissociation_enthalpy_kcal_per_mol": 100.8}
{"bond": "C-O", "radicals_formed": "CC1CCC1C[C]=O + [OH] (hydroxyl radical)", "bond_dissociation_enthalpy_kcal_per_mol": 109.3}
{"bond": "O-H", "radicals_formed": "CC1CCC1CC([O])=O + [H] (hydrogen atom)", "bond_dissociation_enthalpy_kcal_per_mol": 109.3}

**CCC1CCC1C#N**

{"bond": "C-C", "radicals_formed": "[CH3] (methyl radical) + [CH2]C1CCC1C#N", "bond_dissociation_enthalpy_kcal_per_mol": 89.3}
{"bond": "C-C", "radicals_formed": "[CH2]C (ethyl radical) + N#CC1[CH]CC1", "bond_dissociation_enthalpy_kcal_per_mol": 92.1}
{"bond": "C-H", "radicals_formed": "CCC1CC[C]1C#N + [H] (hydrogen atom)", "bond_dissociation_enthalpy_kcal_per_mol": 92.7}
{"bond": "C-H", "radicals_formed": "C[CH]C1CCC1C#N + [H] (hydrogen atom)", "bond_dissociation_enthalpy_kcal_per_mol": 98.3}
{"bond": "C-H", "radicals_formed": "CC[C]1CCC1C#N + [H] (hydrogen atom)", "bond_dissociation_enthalpy_kcal_per_mol": 99.9}
{"bond": "C-H", "radicals_formed": "CCC1[CH]CC1C#N + [H] (hydrogen atom)", "bond_dissociation_enthalpy_kcal_per_mol": 101.0}
{"bond": "C-H", "radicals_formed": "[CH2]CC1CCC1C#N + [H] (hydrogen atom)", "bond_dissociation_enthalpy_kcal_per_mol": 101.8}
{"bond": "C-H", "radicals_formed": "CCC1C[CH]C1C#N + [H] (hydrogen atom)", "bond_dissociation_enthalpy_kcal_per_mol": 101.8}
{"bond": "C-C", "radicals_formed": "CCC1[CH]CC1 + [C]#N", "bond_dissociation_enthalpy_kcal_per_mol": 123.1}

**CCC1CCC1P(C)C**

{"bond": "C-P", "radicals_formed": "CCC1[CH]CC1 + C[P]C", "bond_dissociation_enthalpy_kcal_per_mol": 74.0}
{"bond": "C-P", "radicals_formed": "CCC1CCC1[P]C + [CH3] (methyl radical)", "bond_dissociation_enthalpy_kcal_per_mol": 74.0}
{"bond": "C-C", "radicals_formed": "[CH3] (methyl radical) + [CH2]C1CCC1P(C)C", "bond_dissociation_enthalpy_kcal_per_mol": 88.5}
{"bond": "C-C", "radicals_formed": "[CH2]C (ethyl radical) + CP(C)C1[CH]CC1", "bond_dissociation_enthalpy_kcal_per_mol": 88.8}
{"bond": "C-H", "radicals_formed": "CCC1CC[C]1P(C)C + [H] (hydrogen atom)", "bond_dissociation_enthalpy_kcal_per_mol": 95.1}
{"bond": "C-H", "radicals_formed": "[CH2]P(C)C1CCC1CC + [H] (hydrogen atom)", "bond_dissociation_enthalpy_kcal_per_mol": 97.1}
{"bond": "C-H", "radicals_formed": "CC[C]1CCC1P(C)C + [H] (hydrogen atom)", "bond_dissociation_enthalpy_kcal_per_mol": 97.4}
{"bond": "C-H", "radicals_formed": "C[CH]C1CCC1P(C)C + [H] (hydrogen atom)", "bond_dissociation_enthalpy_kcal_per_mol": 98.0}
{"bond": "C-H", "radicals_formed": "CCC1C[CH]C1P(C)C + [H] (hydrogen atom)", "bond_dissociation_enthalpy_kcal_per_mol": 99.1}
{"bond": "C-H", "radicals_formed": "CCC1[CH]CC1P(C)C + [H] (hydrogen atom)", "bond_dissociation_enthalpy_kcal_per_mol": 100.6}
{"bond": "C-H", "radicals_formed": "[CH2]CC1CCC1P(C)C + [H] (hydrogen atom)", "bond_dissociation_enthalpy_kcal_per_mol": 101.5}